A molecule relaxed and distorted: calculated positions (Å); atoms in the order of the SMILES, hydrogens last

N#CC[C@H]1CCC=C[C@H]1C(F)(F)F:

9.354 eV higher:
23
positions
N 1.493 -3.189 -0.675
C 1.224 -2.454 0.068
C 1.063 -1.219 0.564
C 0.637 -0.260 -0.506
C -0.359 -0.486 -1.537
C -1.686 -0.787 -0.881
C -1.890 0.301 0.257
C -1.171 1.175 0.572
C 0.353 1.282 -0.008
C 1.112 1.665 1.271
F 2.344 1.644 0.961
F 0.977 3.124 1.521
F 1.171 1.238 2.330
H 1.777 -0.786 1.319
H 0.147 -1.340 1.205
H 1.709 0.032 -1.087
H -0.344 0.077 -2.243
H 0.123 -1.136 -1.994
H -1.771 -1.872 -0.134
H -2.492 -0.718 -1.609
H -3.165 0.182 0.567
H -1.488 1.775 1.335
H 0.414 2.132 -0.671

Relaxed:
23
positions
N 1.493 -3.474 -0.589
C 1.274 -2.465 -0.069
C 0.984 -1.173 0.551
C 0.729 -0.091 -0.512
C -0.339 -0.526 -1.519
C -1.674 -0.809 -0.836
C -2.022 0.249 0.167
C -1.159 1.174 0.590
C 0.265 1.239 0.099
C 1.172 1.766 1.190
F 2.460 1.710 0.829
F 0.893 3.045 1.466
F 1.057 1.088 2.341
H 1.828 -0.905 1.182
H 0.118 -1.288 1.204
H 1.666 0.079 -1.043
H -0.468 0.278 -2.246
H 0.001 -1.404 -2.066
H -1.652 -1.785 -0.343
H -2.464 -0.876 -1.584
H -3.029 0.252 0.567
H -1.471 1.922 1.306
H 0.337 1.996 -0.687